Dissociation curves, calculated (gas phase, molecules kept rigid in the shapes that they have in contact, zero with the same shapes far apart, machine-learned potential, ±0.1 kcal/mol)

N and F, N···H:

distance (Å)  interaction energy (kcal/mol)
1.30          -3.1
1.50          -11.4
1.70          -13.1
1.90          -12.3
2.10          -10.5
2.40          -7.9
2.70          -5.7
3.20          -3.4
3.70          -2.2
4.70          -1.0
5.70          -0.5
7.70          -0.2

COCCN and c1cnc[nH]1, N···H:

distance (Å)  interaction energy (kcal/mol)
1.57          -3.8
1.77          -8.0
1.97          -9.0
2.17          -8.5
2.37          -7.4
2.67          -5.7
2.97          -4.2
3.47          -2.6
3.97          -1.6
4.97          -0.7
5.97          -0.3
7.97          -0.1

[SiH3]C(Cl)Cl and O=c1cc[nH]c(=O)[nH]1, Cl···H:

distance (Å)  interaction energy (kcal/mol)
2.10          -3.0
2.30          -6.4
2.50          -7.1
2.70          -6.7
2.90          -5.9
3.20          -4.6
3.50          -3.4
4.00          -2.1
4.50          -1.4
5.50          -0.6
6.50          -0.3
8.50          -0.1

O=C[O-] and F, O···H:

distance (Å)  interaction energy (kcal/mol)
0.99          -6.6
1.19          -29.6
1.39          -33.9
1.59          -31.9
1.79          -28.0
2.09          -22.0
2.39          -17.1
2.89          -11.6
3.39          -8.3
4.39          -4.9
5.39          -3.3
7.39          -1.8

OC=O and CC(C)(C)C, H···C:

distance (Å)  interaction energy (kcal/mol)
2.12          -1.3
2.32          -2.5
2.52          -2.8
2.72          -2.6
2.92          -2.3
3.22          -1.8
3.52          -1.3
4.02          -0.8
4.52          -0.5
5.52          -0.2
6.52          -0.1
8.52          0.0

[SH-] and CC(C)=O, S···H:

distance (Å)  interaction energy (kcal/mol)
2.31          -11.3
2.51          -13.0
2.71          -13.4
2.91          -13.2
3.11          -12.5
3.41          -11.2
3.71          -9.8
4.21          -7.7
4.71          -6.1
5.71          -4.0
6.71          -2.7
8.71          -1.6